# Computed proton affinities (gas phase, 298.15 K, ±0.5 kcal/mol)

## C=CCC1CC1OC(F)(F)F

| ion formed | atom | proton affinity (kcal/mol) |
| --- | --- | --- |
| C=CCC1CC1[OH+]C(F)(F)F | O | 176.7 |

## COCNCC(F)(F)F

| ion formed | atom | proton affinity (kcal/mol) |
| --- | --- | --- |
| COC[NH2+]CC(F)(F)F | N | 209.2 |

## Oc1ccc2nc(-c3ccccc3)[nH]c2c1

| ion formed | atom | proton affinity (kcal/mol) |
| --- | --- | --- |
| Oc1ccc2[nH+]c(-c3ccccc3)[nH]c2c1 | N | 234.3 |
| [OH2+]c1ccc2nc(-c3ccccc3)[nH]c2c1 | O | 183.6 |

## C#CCNC(=O)NCCl

| ion formed | atom | proton affinity (kcal/mol) |
| --- | --- | --- |
| C#CCNC(=[OH+])NCCl | O | 212.5 |

## CC(=O)CC(C)CN(C)C

| ion formed | atom | proton affinity (kcal/mol) |
| --- | --- | --- |
| CC(=O)CC(C)C[NH+](C)C | N | 237.2 |

## N#CCC=CCS

| ion formed | atom | proton affinity (kcal/mol) |
| --- | --- | --- |
| [NH+]#CCC=CCS | N | 189.2 |
| N#CCC=CC[SH2+] | S | 186.9 |